# Geometry and vibrations of C=C/N=C\C=C/CC(=O)O, C7H9NO2 (calculated, gas phase, Å, at the energy minimum)

Vibrational wavenumbers, cm⁻¹: 10, 36, 53, 56, 92, 199, 220, 306, 384, 442, 470, 517, 529, 641, 646, 703, 728, 777, 904, 928, 930, 940, 961, 980, 1013, 1018, 1123, 1161, 1182, 1230, 1253, 1298, 1337, 1391, 1416, 1438, 1451, 1463, 1618, 1656, 1681, 1824, 3046, 3091, 3125, 3139, 3165, 3186, 3213, 3264, 3774
Zero-point energy: 395 kJ/mol
Entropy at 298.15 K (vibrations below 60 cm^-1 counted as 60): 437.2 J/(mol K)
Rotational constants (GHz): 6.037, 0.407, 0.383

19
C7H9NO2
C 0.648 0.267 -1.111
C -0.651 -0.216 0.925
H -0.993 1.399 -0.525
C -3.479 1.143 2.553
C -2.564 0.933 1.601
N -1.601 -0.063 1.780
H 4.353 -1.677 -2.333
H 1.133 -1.832 -1.082
O 3.660 -1.770 -1.666
C 2.760 -0.798 -1.915
C -0.368 0.553 -0.282
C 1.617 -0.863 -0.937
H -2.581 1.526 0.693
O 2.883 -0.010 -2.813
H 0.804 0.881 -1.988
H -3.469 0.547 3.454
H -4.232 1.907 2.437
H 0.035 -1.030 1.144
H 2.044 -0.895 0.066